Geometry and vibrations, calculated (gas phase, Å, at the energy minimum)

C[C@@H](Cc1ccc(Cl)cc1)OC(=O)CCN, C12H16ClNO2:

32
C[C@@H](Cc1ccc(Cl)cc1)OC(=O)CCN
H -5.1983 -0.1517 -1.9973
C 2.9175 -1.6880 2.1599
C 0.3524 0.6162 -0.6449
H -4.6789 -2.3044 -2.6784
H -3.1472 -2.2092 -2.1442
C 3.7496 0.5495 2.5377
C 1.3379 1.5364 -1.3237
H -3.0182 0.8295 -2.6800
O -1.6950 -1.0917 -0.6261
H 3.0554 -2.7559 2.2409
O -0.9483 0.9584 -1.1735
Cl 5.3463 -1.4823 3.3221
N -3.8998 -1.6729 -2.5556
H -0.5369 0.2326 1.2573
C -4.2651 -0.5908 -1.6463
C 3.9041 -0.8264 2.6224
H 2.4595 2.1374 1.9104
H 0.9845 -1.8208 1.2493
C 1.7609 -1.1556 1.6059
H 2.3437 1.3393 -0.9564
H -3.5051 1.3554 -1.0773
C 0.3293 0.7710 0.8738
H 1.3237 1.3859 -2.4008
H 1.0875 2.5760 -1.1137
H 0.5512 -0.4252 -0.8960
C -1.8887 0.0045 -1.0962
H 0.2077 1.8278 1.1178
H 4.5264 1.2024 2.9063
C 1.5788 0.2250 1.5062
H -4.4230 -0.9226 -0.6150
C -3.1977 0.4859 -1.6613
C 2.5858 1.0646 1.9765

Harmonic vibrations (cm^-1): 19, 28, 43, 48, 74, 92, 134, 159, 176, 229, 232, 267, 286, 308, 314, 366, 382, 400, 416, 435, 454, 502, 543, 599, 643, 680, 687, 733, 824, 844, 849, 866, 873, 882, 906, 916, 940, 966, 986, 994, 1036, 1077, 1087, 1098, 1119, 1127, 1131, 1174, 1177, 1197, 1232, 1238, 1247, 1252, 1312, 1326, 1339, 1355, 1376, 1395, 1413, 1425, 1437, 1440, 1455, 1490, 1498, 1508, 1510, 1531, 1621, 1648, 1658, 1776, 3006, 3047, 3050, 3057, 3084, 3088, 3108, 3108, 3129, 3138, 3174, 3178, 3212, 3212, 3512, 3597
Zero-point energy: 166.5 kcal/mol
Entropy at 298.15 K (vibrations below 60 cm^-1 counted as 60): 544.6 J/(mol K)
Rotational constants (GHz): 1.302, 0.158, 0.147

C[C@@H](Cc1ccc(Cl)cc1)OC(=O)CN(C)C, C13H18ClNO2:

35
C[C@@H](Cc1ccc(Cl)cc1)OC(=O)CN(C)C
H -2.8237 2.9174 1.0795
H -0.8985 -0.7225 -0.6177
O -1.0121 1.1884 0.7662
H -0.5325 3.1322 2.2874
C -0.5687 1.7076 -0.2275
H -1.0342 3.3472 -1.4819
H -0.4724 -4.4208 2.1488
H -3.0437 3.9374 -0.3588
C 2.0261 -3.1721 -0.5127
C 1.2151 -0.7920 -0.2432
O -0.0221 1.0291 -1.2517
H -0.8333 4.8795 2.3515
H 0.6233 4.2723 1.5659
C 0.0975 -0.9679 -2.5132
C -0.5405 3.2014 -0.5191
H 1.1814 -0.1925 0.6661
H 2.6221 -5.2369 -0.6861
N -1.1328 4.0688 0.4624
Cl 0.9796 -6.6429 1.1548
H -2.9613 4.6787 1.2385
C 1.9715 -4.5261 -0.1986
H 0.1270 -2.0555 -2.4761
C 0.0202 -0.4090 -1.1129
H 2.7333 -2.8295 -1.2570
C -0.4346 4.0736 1.7365
H 2.1330 -0.5446 -0.7794
C 0.2219 -4.0634 1.4030
C -2.5643 3.8762 0.6181
H 0.5067 3.4751 -0.6653
H -0.7692 -0.6621 -3.0950
C 1.0638 -4.9593 0.7566
C 1.1910 -2.2515 0.1160
H 0.9971 -0.6106 -3.0138
H -0.3586 -2.0105 1.5810
C 0.2917 -2.7152 1.0778

Harmonic vibrations (cm^-1): 19, 23, 36, 46, 69, 90, 132, 138, 159, 214, 221, 232, 239, 242, 284, 310, 353, 379, 381, 398, 410, 417, 432, 452, 503, 543, 588, 643, 685, 731, 736, 824, 840, 846, 859, 882, 908, 916, 961, 969, 987, 990, 1036, 1078, 1087, 1096, 1108, 1119, 1124, 1131, 1175, 1188, 1197, 1200, 1223, 1233, 1248, 1312, 1326, 1338, 1339, 1365, 1376, 1393, 1405, 1424, 1440, 1442, 1449, 1475, 1488, 1490, 1498, 1499, 1508, 1521, 1532, 1534, 1621, 1648, 1785, 2998, 3002, 3042, 3046, 3049, 3077, 3078, 3082, 3088, 3107, 3112, 3114, 3129, 3137, 3174, 3178, 3211, 3212
Zero-point energy: 183.5 kcal/mol
Entropy at 298.15 K (vibrations below 60 cm^-1 counted as 60): 569.4 J/(mol K)
Rotational constants (GHz): 1.130, 0.139, 0.131